Computed deprotonation enthalpies (gas phase, 298.15 K, machine-learned potential, ±0.02 eV)

OC1CN(O)CCO1

ion formed       atom  deprotonation enthalpy (eV)
[O-]C1CN(O)CCO1  O     15.537
[O-]N1CCOC(O)C1  O     15.813

O=C(NCc1ccccc1)c1cccc(CO)c1

ion formed                      atom  deprotonation enthalpy (eV)
O=C([N-]Cc1ccccc1)c1cccc(CO)c1  N     15.020
O=C(NCc1ccccc1)c1cccc(C[O-])c1  O     15.665